**Calculated vibrations (isolated molecules, harmonic)**

O/C(=C/c1ccco1)COC(F)(F)F, C8H7F3O3:

Frequencies (harmonic, cm-1): 17, 31, 46, 85, 118, 132, 165, 239, 286, 351, 395, 430, 445, 451, 483, 555, 603, 627, 647, 680, 703, 739, 787, 806, 869, 880, 887, 902, 916, 952, 1031, 1034, 1078, 1102, 1181, 1201, 1206, 1252, 1271, 1274, 1292, 1304, 1316, 1407, 1426, 1433, 1513, 1543, 1615, 1748, 3064, 3181, 3195, 3260, 3270, 3295, 3804
Zero-point energy: 92.2 kcal/mol
Entropy at 298.15 K (vibrations below 60 cm^-1 counted as 60): 472.9 J/(mol K)
Rotational constants (GHz): 1.372, 0.329, 0.281

O/C(=C\c1ccco1)COC(F)(F)F, C8H7F3O3:

Frequencies (harmonic, cm-1): 14, 44, 76, 80, 102, 147, 177, 196, 317, 348, 377, 438, 470, 535, 540, 585, 600, 625, 640, 687, 696, 732, 797, 803, 834, 880, 898, 910, 921, 964, 1033, 1045, 1098, 1115, 1172, 1178, 1196, 1242, 1272, 1273, 1284, 1318, 1348, 1391, 1422, 1477, 1516, 1546, 1622, 1744, 3056, 3105, 3236, 3262, 3273, 3297, 3736
Zero-point energy: 92.5 kcal/mol
Entropy at 298.15 K (vibrations below 60 cm^-1 counted as 60): 470.4 J/(mol K)
Rotational constants (GHz): 1.907, 0.266, 0.244

O=C(OCF)[C@H](O)c1ccccc1, C9H9FO3:

Frequencies (harmonic, cm-1): 27, 40, 56, 89, 109, 202, 219, 269, 332, 374, 392, 411, 437, 517, 549, 624, 633, 676, 708, 743, 789, 860, 875, 915, 947, 990, 1008, 1019, 1048, 1063, 1093, 1099, 1146, 1174, 1193, 1196, 1216, 1232, 1283, 1316, 1323, 1346, 1374, 1436, 1466, 1489, 1523, 1532, 1637, 1653, 1809, 3039, 3109, 3177, 3186, 3186, 3195, 3206, 3212, 3754
Zero-point energy: 106.5 kcal/mol
Entropy at 298.15 K (vibrations below 60 cm^-1 counted as 60): 454.9 J/(mol K)
Rotational constants (GHz): 1.418, 0.485, 0.409

FC(F)(F)O[C@H]1O[C@H]1c1ccccc1, C9H7F3O2:

Frequencies (harmonic, cm-1): 24, 37, 56, 93, 151, 198, 218, 362, 394, 410, 422, 437, 523, 556, 600, 626, 635, 668, 701, 709, 770, 799, 854, 861, 909, 939, 946, 991, 1009, 1018, 1050, 1080, 1104, 1139, 1170, 1174, 1199, 1212, 1232, 1269, 1293, 1314, 1335, 1356, 1403, 1472, 1502, 1539, 1636, 1657, 3140, 3173, 3174, 3186, 3197, 3208, 3217
Zero-point energy: 93.4 kcal/mol
Entropy at 298.15 K (vibrations below 60 cm^-1 counted as 60): 450.0 J/(mol K)
Rotational constants (GHz): 1.466, 0.382, 0.350

FC(F)(F)O[C@H]1O[C@@H]1c1ccccc1, C9H7F3O2:

Frequencies (harmonic, cm-1): 26, 46, 48, 93, 125, 194, 229, 320, 367, 410, 415, 442, 507, 546, 613, 626, 630, 675, 692, 710, 769, 818, 862, 866, 904, 936, 970, 992, 1010, 1018, 1049, 1088, 1100, 1147, 1158, 1175, 1197, 1212, 1238, 1264, 1286, 1317, 1326, 1354, 1379, 1476, 1508, 1540, 1636, 1658, 3153, 3170, 3175, 3186, 3194, 3202, 3211
Zero-point energy: 93.3 kcal/mol
Entropy at 298.15 K (vibrations below 60 cm^-1 counted as 60): 453.3 J/(mol K)
Rotational constants (GHz): 2.119, 0.283, 0.276

NS(=O)(=O)c1ccc(NO)cc1, C6H8N2O3S:

Frequencies (harmonic, cm-1): 40, 67, 111, 147, 198, 237, 272, 299, 335, 376, 412, 414, 465, 481, 500, 553, 570, 616, 640, 692, 729, 763, 837, 852, 869, 898, 974, 989, 1028, 1053, 1089, 1124, 1133, 1192, 1211, 1275, 1327, 1336, 1397, 1424, 1432, 1500, 1536, 1593, 1633, 1651, 3181, 3202, 3212, 3235, 3532, 3535, 3653, 3821
Zero-point energy: 93.8 kcal/mol
Entropy at 298.15 K (vibrations below 60 cm^-1 counted as 60): 438.2 J/(mol K)
Rotational constants (GHz): 2.408, 0.411, 0.380